Computed deprotonation enthalpies (gas phase, 298.15 K, ±2 kJ/mol):

C#Cc1ccc(C=O)nn1:

ion formed	atom	deprotonation enthalpy (kJ/mol)
[C-]#Cc1ccc(C=O)nn1	C	1488.5

C#Cc1ccc(CC)nn1:

ion formed	atom	deprotonation enthalpy (kJ/mol)
[C-]#Cc1ccc(CC)nn1	C	1528.5

C#Cc1ccc(Cc2ccccc2)nn1:

ion formed	atom	deprotonation enthalpy (kJ/mol)
[C-]#Cc1ccc(Cc2ccccc2)nn1	C	1522.9

C#Cc1ccc(OC)nn1:

ion formed	atom	deprotonation enthalpy (kJ/mol)
[C-]#Cc1ccc(OC)nn1	C	1531.2

C#Cc1ccc(S(C)(=O)=O)nn1:

ion formed	atom	deprotonation enthalpy (kJ/mol)
[C-]#Cc1ccc(S(C)(=O)=O)nn1	C	1480.3
C#Cc1ccc(S([CH2-])(=O)=O)nn1	C	1488.1

C#Cc1ccc(S)nn1:

ion formed	atom	deprotonation enthalpy (kJ/mol)
C#Cc1ccc([S-])nn1	S	1377.6
[C-]#Cc1ccc(S)nn1	C	1516.0

C#Cc1ccc(SC)nn1:

ion formed	atom	deprotonation enthalpy (kJ/mol)
[C-]#Cc1ccc(SC)nn1	C	1521.5

C#Cc1ccc([N+](=O)[O-])nn1:

ion formed	atom	deprotonation enthalpy (kJ/mol)
[C-]#Cc1ccc([N+](=O)[O-])nn1	C	1471.1

C#Cc1cccnn1:

ion formed	atom	deprotonation enthalpy (kJ/mol)
[C-]#Cc1cccnn1	C	1522.7